# Isomers, computed (gas phase, 298.15 K)

## C10H19N (±0.9 kJ/mol)

isomer: relative enthalpy (kJ/mol)
NC[C@H]1CC[C@@H](C2CCC2)C1: 0
NC[C@H]1CC[C@H](C2CCC2)C1: 1

## C12H16N2O4S (±3 kJ/mol)

O=C(O)c1ccccc1NS(=O)(=O)[C@H]1CCCNC1: 0
O=C(OCNC(=O)[C@H]1CCCNC1)c1cc(O)cs1: 19
CC(C)(C)c1cc(C(N)=O)c(S(N)(=O)=O)cc1C=O: 25
NC(=O)Cc1ccc(NS(=O)(=O)[C@H]2CCCO2)cc1: 40
CS(=O)(=O)c1cccc(C(=O)N[C@H]2NCCCO2)c1: 73
COC(=O)c1ccncc1S(=O)(=O)NC1CCCC1: 89
CC[C@H]1Cc2nncc(C(=O)O)c2[C@H](S(C)(=O)=O)C1: 92
Cc1ccnc(OC[C@H]2C[C@@]2(C(N)=O)S(C)(=O)=O)c1: 94
O=S(=O)(c1cncc(O)c1)[C@]12CCCC[C@H]1NCO2: 126
NS(=O)(=O)CO[C@H]1C[C@H]2C[C@H]2[C@@H]1C(=O)c1cc[nH]c1: 192
Cc1ncc(C(=O)O[C@H](/C=N\O)CS)cc1CCO: 202
OC[C@]1([C@](O)(/C=N/O)c2ccc(O)cn2)CCSC1: 228

## C13H19NO2S (±1.1 kJ/mol)

CS(=O)(=O)[C@@H]1CC[C@@H](Cc2ccncc2)CC1: 0
CS(=O)(=O)[C@@H]1CC[C@H](Cc2ccncc2)CC1: 5

## C13H11ClN4OS (±4 kJ/mol)

Cc1c(Cl)cc2ncsc2c1NCc1cncc(O)n1: 0
CN(c1c[nH]cc1Cl)c1cccc(C#N)c1S/C=N\O: 276